## Geometry (calculated, isolated molecules, Å, at the energy minimum)

20
C5H7ClF2N2O2S
N 1.31 1.70 -0.21
H 1.38 0.78 1.67
C -0.18 0.03 0.29
S -1.40 1.06 1.18
H -1.30 0.70 -1.45
Cl 2.55 -0.68 0.25
H 1.57 0.88 -2.15
C 0.80 1.34 -1.53
C -0.41 -1.43 0.67
F 0.17 -2.31 -0.14
H 2.22 2.13 -0.20
H -0.17 -0.60 -1.79
C -0.31 0.32 -1.22
O -2.45 -2.16 1.62
C 1.23 0.56 0.62
F -0.01 -1.67 1.92
H 0.42 2.22 -2.03
N -1.91 -1.79 0.60
H -1.10 0.62 2.41
O -2.40 -1.69 -0.51

Structure: O=[N+]([O-])C(F)(F)[C@]1(S)CCN[C@@H]1Cl